Calculated enthalpies of isomers (gas phase, 298.15 K, from a machine-learned potential, ±0.7 kcal/mol)

C10H15F3O3:

{"isomer": "C=C[C@@H](OC(=O)CC(C)(C)C)OC(F)(F)F", "relative_enthalpy_kcal_per_mol": 20.8}
{"isomer": "CC(=O)O[C@@H]1CC[C@@H](C(F)(F)F)C[C@H]1CO", "relative_enthalpy_kcal_per_mol": 0.0}

C11H14N2O2:

{"isomer": "CC(=O)CC[C@@H](N=O)c1ccc(N)cc1", "relative_enthalpy_kcal_per_mol": 22.8}
{"isomer": "Nc1ccc(CN(C=O)C[C@@H]2CO2)cc1", "relative_enthalpy_kcal_per_mol": 0.0}